**Geometry and vibrations, computed (gas phase, Å, at the energy minimum)**

**CO[C@]1([C@H](O)c2c(C(=O)O)ccc3nncnc23)CCC[C@H](Cl)C1, C16H18ClN3O4**

Vibrational wavenumbers, cm⁻¹: 25, 48, 51, 68, 85, 94, 115, 142, 147, 158, 177, 200, 211, 215, 245, 257, 270, 294, 319, 337, 344, 361, 384, 405, 426, 436, 459, 485, 506, 557, 579, 582, 589, 597, 615, 616, 631, 673, 691, 720, 726, 772, 775, 799, 824, 844, 866, 873, 888, 912, 936, 954, 965, 966, 996, 1003, 1028, 1062, 1071, 1076, 1119, 1127, 1132, 1146, 1152, 1152, 1160, 1184, 1205, 1221, 1227, 1234, 1249, 1260, 1274, 1293, 1316, 1324, 1335, 1346, 1359, 1367, 1378, 1384, 1390, 1391, 1407, 1431, 1475, 1479, 1483, 1490, 1494, 1500, 1504, 1506, 1514, 1525, 1560, 1610, 1651, 1787, 3016, 3037, 3045, 3059, 3068, 3083, 3090, 3105, 3111, 3117, 3128, 3132, 3135, 3206, 3208, 3222, 3672, 3763
Zero-point energy: 209.8 kcal/mol
Entropy at 298.15 K (vibrations below 60 cm^-1 counted as 60): 622.6 J/(mol K)
Rotational constants (GHz): 0.324, 0.184, 0.135

42
C16H18ClN3O4
H 2.795 0.845 1.017
H 1.459 2.800 2.060
C -0.435 0.071 -1.424
C -0.042 2.554 -1.749
H -0.565 -2.116 2.935
H -0.997 0.323 2.174
C 0.420 2.568 1.819
H 2.992 -1.499 0.695
O 0.320 1.740 0.680
C 2.051 0.249 1.539
C -2.044 1.453 -2.660
C 0.210 -1.416 2.622
C -0.381 -0.399 1.639
C -2.452 -0.889 -2.488
C 0.814 -0.189 -0.596
H 1.749 -2.947 2.639
H -2.316 2.442 -2.995
N -2.926 -3.126 -2.352
C 0.697 0.371 0.841
C 2.510 -1.203 1.622
C 1.371 -2.166 1.983
H -1.565 -4.247 -1.285
H -0.103 3.489 1.573
N -3.257 -1.949 -2.784
H 1.957 0.632 2.556
C -1.276 -1.046 -1.727
Cl 3.818 -1.292 2.860
H -3.744 0.474 -3.535
H 0.560 -0.912 3.525
O 1.999 0.191 -1.255
N -0.956 -2.287 -1.280
H 0.879 -1.269 -0.497
C -1.784 -3.242 -1.616
C -2.836 0.383 -2.958
H -0.056 2.122 2.695
O 1.141 2.674 -1.960
O -0.816 3.605 -1.445
H -1.046 -0.914 0.945
H 1.911 1.108 -1.551
C -0.843 1.301 -1.910
H 1.020 -2.656 1.072
H -0.229 4.372 -1.425

**CO[C@]1([C@@H](O)c2c(C(=O)O)ccc3nncnc23)CCC[C@H](Cl)C1, C16H18ClN3O4**

Vibrational wavenumbers, cm⁻¹: 30, 43, 55, 75, 81, 87, 108, 140, 160, 178, 197, 200, 219, 235, 240, 251, 269, 287, 316, 339, 342, 369, 393, 401, 407, 430, 460, 493, 512, 554, 561, 575, 589, 602, 622, 628, 648, 653, 688, 718, 733, 739, 751, 779, 834, 846, 864, 877, 884, 916, 941, 953, 956, 965, 986, 997, 1038, 1056, 1074, 1102, 1107, 1113, 1133, 1140, 1148, 1155, 1157, 1178, 1193, 1210, 1217, 1224, 1250, 1266, 1283, 1313, 1317, 1320, 1333, 1350, 1358, 1379, 1387, 1392, 1399, 1403, 1414, 1431, 1467, 1473, 1482, 1487, 1487, 1490, 1500, 1503, 1509, 1516, 1560, 1611, 1648, 1813, 3014, 3021, 3041, 3049, 3056, 3085, 3095, 3097, 3101, 3103, 3108, 3132, 3136, 3209, 3209, 3223, 3689, 3763
Zero-point energy: 209.7 kcal/mol
Entropy at 298.15 K (vibrations below 60 cm^-1 counted as 60): 620.2 J/(mol K)
Rotational constants (GHz): 0.358, 0.182, 0.144

42
C16H18ClN3O4
H 0.068 -2.276 -0.113
H 1.087 -1.731 2.332
H -2.274 -3.432 2.569
C 0.760 2.632 -2.953
C 1.015 2.886 0.783
N 1.118 -0.480 -4.655
O 1.826 2.696 1.649
H -2.227 -3.055 0.099
C -0.043 -0.494 1.017
H -1.011 -1.101 -0.824
H 0.105 4.164 1.786
H -1.500 1.044 -0.736
H 0.590 3.267 -3.810
C -1.446 -2.903 2.099
H 1.797 0.542 1.264
H -2.156 2.035 0.571
C 1.191 0.388 -2.067
O -0.801 0.707 1.212
C -0.704 -1.542 0.125
C 0.766 3.107 -1.674
N 1.371 -0.935 -2.322
H 1.469 -2.334 -3.822
C 1.351 -0.041 0.464
H -0.540 -2.313 3.963
C 1.208 0.883 -0.729
C -1.835 1.031 0.305
Cl -2.244 -0.782 3.600
H 0.519 -0.227 3.060
O 2.228 -1.123 0.248
C -1.871 -2.280 0.778
C 0.974 1.254 -3.161
H -0.646 -3.628 1.922
C 1.002 2.242 -0.570
C -0.899 -1.851 3.046
H -2.684 0.353 0.398
H 0.592 4.154 -1.478
C 1.327 -1.290 -3.581
N 0.943 0.788 -4.441
H -2.709 -1.607 0.960
H 2.032 -1.482 -0.628
C 0.230 -1.056 2.413
O 0.022 3.789 0.899

**CO[C@]1([C@H](O)c2ccccc2)CCC[C@H](CCO)C1, C16H24O3**

Vibrational wavenumbers, cm⁻¹: 24, 57, 60, 67, 78, 87, 138, 152, 192, 201, 209, 236, 250, 259, 291, 301, 310, 344, 358, 383, 410, 411, 416, 464, 495, 531, 564, 591, 595, 626, 649, 686, 716, 722, 774, 788, 833, 855, 864, 869, 880, 925, 933, 941, 964, 990, 996, 1010, 1018, 1020, 1037, 1049, 1064, 1082, 1101, 1111, 1117, 1119, 1130, 1136, 1173, 1180, 1186, 1198, 1201, 1214, 1223, 1229, 1237, 1288, 1294, 1306, 1315, 1330, 1336, 1349, 1359, 1372, 1380, 1384, 1385, 1392, 1398, 1413, 1418, 1467, 1477, 1483, 1485, 1488, 1490, 1495, 1501, 1515, 1528, 1531, 1532, 1632, 1652, 2997, 3004, 3011, 3018, 3024, 3040, 3041, 3042, 3045, 3048, 3067, 3084, 3090, 3094, 3107, 3119, 3145, 3172, 3182, 3192, 3200, 3208, 3698, 3830
Zero-point energy: 238.4 kcal/mol
Entropy at 298.15 K (vibrations below 60 cm^-1 counted as 60): 575.9 J/(mol K)
Rotational constants (GHz): 0.588, 0.257, 0.244

43
C16H24O3
H 2.748 0.936 -2.829
H -2.050 -3.847 -2.521
O -0.123 1.950 -0.092
C -2.490 -3.463 0.815
C 0.005 0.306 1.725
H -1.900 0.578 -1.134
H -2.562 -5.168 -0.490
C 0.711 -0.176 -0.623
H -2.727 -4.032 1.703
H -0.706 0.831 2.360
H 3.455 0.156 1.452
H 2.761 -0.634 -0.844
H 2.310 -1.177 1.419
H 1.599 1.743 1.930
C 2.736 1.475 -0.747
C -2.280 -2.091 0.909
C -2.398 -4.102 -0.417
C -1.737 0.147 -0.140
H 0.553 -1.245 -0.470
C -1.970 -1.343 -0.227
C 2.426 -0.111 1.199
H 0.690 2.264 -1.710
H -0.144 -0.762 1.904
H -0.360 3.901 0.303
C 2.183 0.117 -0.295
H 0.502 0.033 -1.674
C 2.519 1.813 -2.214
H 3.218 2.601 -2.504
H -3.517 0.463 0.572
H -1.679 -1.414 -2.351
O 1.206 2.251 -2.526
H -2.367 -1.593 1.865
H -0.393 2.884 1.752
C -0.301 0.565 0.253
C 1.445 0.671 2.068
H 3.816 1.452 -0.572
H 2.339 2.287 -0.137
C -0.715 2.958 0.713
H 1.632 0.460 3.122
O -2.628 0.743 0.800
C -1.900 -1.990 -1.461
C -2.107 -3.361 -1.557
H -1.800 2.922 0.673

**CO[C@]1([C@@H](O)c2ccccc2)CCC[C@@H](CCO)C1, C16H24O3**

Vibrational wavenumbers, cm⁻¹: 32, 35, 56, 60, 80, 116, 135, 151, 167, 199, 208, 236, 253, 267, 279, 283, 307, 323, 333, 346, 378, 397, 411, 413, 443, 487, 528, 535, 580, 625, 630, 703, 712, 744, 793, 799, 831, 838, 860, 863, 899, 913, 933, 941, 966, 985, 989, 1007, 1018, 1026, 1040, 1051, 1069, 1082, 1098, 1106, 1113, 1124, 1140, 1144, 1169, 1173, 1184, 1198, 1200, 1211, 1217, 1231, 1247, 1262, 1270, 1307, 1319, 1325, 1336, 1349, 1350, 1377, 1382, 1386, 1393, 1395, 1402, 1411, 1418, 1425, 1475, 1476, 1479, 1488, 1489, 1492, 1500, 1510, 1522, 1530, 1534, 1632, 1652, 2989, 3001, 3010, 3012, 3020, 3029, 3032, 3036, 3037, 3064, 3071, 3083, 3085, 3101, 3103, 3109, 3136, 3167, 3183, 3193, 3205, 3213, 3830, 3834
Zero-point energy: 237.8 kcal/mol
Entropy at 298.15 K (vibrations below 60 cm^-1 counted as 60): 581.6 J/(mol K)
Rotational constants (GHz): 0.465, 0.310, 0.228

43
C16H24O3
C 2.670 -1.216 -2.032
C -1.914 0.990 -0.803
H -1.455 4.157 -1.933
C -1.652 2.361 -0.781
H -2.322 -0.811 0.235
H -1.434 2.846 0.159
H 1.448 -0.591 3.000
H -0.263 -1.738 -0.437
H 0.389 -0.198 -0.981
H -1.943 3.049 -4.089
H -3.465 1.050 1.154
H 0.319 1.289 3.246
C -0.454 -0.123 0.975
H 1.714 -1.009 -2.523
H 0.744 -2.092 3.573
O -2.615 0.786 1.513
C 0.849 -1.452 2.696
H 1.030 -3.103 1.323
H 1.921 -2.954 -1.044
H 2.572 -2.498 1.912
C -1.664 3.097 -1.960
H -1.052 -0.450 3.027
C -0.528 -0.985 2.237
C 2.459 -2.040 -0.772
H 3.281 -1.775 -2.738
H -2.430 0.621 -4.141
C 0.316 -0.863 -0.119
C 1.700 -1.316 0.337
H -1.143 -1.858 1.998
C -1.937 2.474 -3.174
H -2.416 -0.683 -2.045
H 3.435 -2.344 -0.387
C 0.059 1.839 2.339
H 2.817 0.562 -1.254
O 3.374 -0.007 -1.791
H 2.266 -0.425 0.621
H 0.713 2.704 2.261
C -1.880 0.168 0.460
C 1.578 -2.189 1.580
H -0.976 2.166 2.413
C -2.208 1.111 -3.204
C -2.201 0.378 -2.022
O 0.298 1.074 1.170

**CO[C@]1([C@H](O)c2ccncn2)SCC[C@]1(NN)[N+](=O)[O-], C10H15N5O4S**

Vibrational wavenumbers, cm⁻¹: 39, 49, 65, 93, 123, 143, 149, 164, 171, 182, 206, 214, 221, 239, 272, 274, 304, 312, 342, 360, 373, 386, 396, 442, 478, 487, 506, 528, 576, 590, 624, 668, 676, 692, 721, 780, 788, 810, 832, 847, 860, 911, 950, 966, 979, 984, 1009, 1010, 1019, 1021, 1074, 1096, 1116, 1138, 1158, 1164, 1184, 1188, 1192, 1210, 1231, 1247, 1254, 1286, 1295, 1326, 1332, 1342, 1350, 1372, 1386, 1417, 1433, 1467, 1480, 1491, 1500, 1508, 1528, 1539, 1605, 1609, 1628, 1676, 3012, 3034, 3088, 3104, 3119, 3146, 3154, 3171, 3178, 3192, 3231, 3468, 3547, 3592, 3702
Zero-point energy: 172.1 kcal/mol
Entropy at 298.15 K (vibrations below 60 cm^-1 counted as 60): 573.9 J/(mol K)
Rotational constants (GHz): 0.513, 0.296, 0.270

35
C10H15N5O4S
O 1.605 0.149 -1.003
C -0.171 -1.892 -1.977
C -0.935 1.624 2.132
C 2.960 0.401 -0.655
O 0.089 -0.858 2.207
N 0.905 2.330 0.802
S 1.523 -2.347 0.043
H 0.536 -1.464 -2.679
H 1.848 0.042 1.617
H -1.082 -2.173 -2.500
H -3.252 -0.508 -0.717
H -1.600 -0.731 0.777
C 0.799 -0.035 1.311
C 0.221 1.358 1.409
C 0.847 -0.629 -0.135
H -2.263 3.221 2.690
O -0.582 0.668 -2.745
C -1.368 2.939 2.150
H -0.327 -3.661 -0.736
H 3.433 0.757 -1.564
N -2.763 -1.397 -0.759
H 0.323 -1.771 1.987
H -3.327 -2.099 -0.304
H -1.460 0.844 2.659
H 3.451 -0.518 -0.331
N -1.532 -1.307 -0.050
N -0.721 3.921 1.520
C 0.436 -3.067 -1.230
O -1.590 1.228 -0.914
C 0.389 3.555 0.883
H 1.037 -3.700 -1.878
H 3.024 1.171 0.111
C -0.486 -0.863 -0.905
H 0.937 4.340 0.380
N -0.906 0.472 -1.594

**CO[C@]1([C@H](O)c2ccncn2)SCC[C@@]1(NN)[N+](=O)[O-], C10H15N5O4S**

Vibrational wavenumbers, cm⁻¹: 23, 54, 60, 88, 101, 134, 164, 171, 184, 191, 210, 219, 228, 248, 262, 290, 293, 324, 343, 348, 374, 380, 399, 447, 456, 498, 517, 532, 556, 616, 651, 690, 697, 722, 724, 796, 810, 823, 839, 860, 866, 872, 920, 973, 983, 1009, 1014, 1019, 1022, 1039, 1071, 1097, 1106, 1128, 1159, 1175, 1180, 1186, 1188, 1216, 1228, 1245, 1255, 1292, 1310, 1314, 1328, 1341, 1353, 1370, 1384, 1420, 1461, 1472, 1483, 1497, 1502, 1508, 1525, 1528, 1595, 1607, 1632, 1674, 3031, 3083, 3092, 3096, 3111, 3142, 3147, 3158, 3183, 3195, 3220, 3478, 3509, 3590, 3650
Zero-point energy: 172.3 kcal/mol
Entropy at 298.15 K (vibrations below 60 cm^-1 counted as 60): 574.4 J/(mol K)
Rotational constants (GHz): 0.587, 0.244, 0.232

35
C10H15N5O4S
H 1.408 1.867 1.759
N -0.218 0.050 2.440
H -0.313 0.448 4.372
O -2.237 -1.547 1.903
H -1.713 3.317 -0.223
H 1.252 2.513 0.094
C -0.069 0.213 -0.001
C -0.079 -1.247 -0.526
H -2.894 1.998 -0.367
H 1.292 -2.275 0.301
O 1.285 0.446 0.258
H -0.543 -0.616 -3.230
C 2.824 -2.088 -2.547
O 0.356 -2.108 0.495
S -0.761 1.369 -1.240
C -0.962 0.381 1.286
C -1.532 1.795 1.312
N 2.007 -1.943 -1.505
H 2.766 1.747 0.617
H -1.100 -1.511 -0.803
C 1.685 1.727 0.715
H 3.791 -2.527 -2.344
H -2.397 1.850 1.968
O -3.040 -0.321 0.312
N 2.572 -1.751 -3.809
C 0.814 -1.399 -1.743
N -2.192 -0.590 1.151
N -0.971 0.247 3.633
H 0.143 -0.892 2.343
C 0.432 -1.031 -3.027
H 1.136 -0.967 -5.059
H -0.756 2.426 1.739
C 1.363 -1.229 -4.034
C -1.872 2.247 -0.104
H -1.474 -0.602 3.867